Calculated conformers of COc1nc(Br)c(CO)[nH]1 (isolated molecules, atoms numbered as in the SMILES, hydrogens last, ±0.4 kJ/mol)

conformer	shape	energy above the lowest (kJ/mol)
1	C1-O2-C3-N4 -1°; C5-C7-C8-O9 -121°; C7-C8-O9-H16 61°	0.0
2	C1-O2-C3-N4 0°; C5-C7-C8-O9 -180°; C7-C8-O9-H16 178°	7.4
3	C1-O2-C3-N4 180°; C5-C7-C8-O9 -122°; C7-C8-O9-H16 62°	23.6
4	C1-O2-C3-N4 -180°; C5-C7-C8-O9 -180°; C7-C8-O9-H16 -179°	30.3